Calculated reaction thermochemistry (gas phase, 298.15 K, machine-learned potential, ±2 kJ/mol)

{"reaction": "CC(=O)OCCl + chlorine (ClCl) → O=C(CCl)OCCl + hydrogen chloride (Cl)", "delta_h_kj_per_mol": -98.3, "gibbs_energy_of_reaction_kj_per_mol": -93.4, "log10_k": 16.4}
{"reaction": "CC(=O)OCCl + methane (C) → ethane (CC) + O=COCCl", "delta_h_kj_per_mol": 43.9, "gibbs_energy_of_reaction_kj_per_mol": 43.5, "log10_k": -7.6}
{"reaction": "CCc1cc(N)on1 + chlorine (ClCl) → CCc1noc(N)c1Cl + hydrogen chloride (Cl)", "delta_h_kj_per_mol": -111.3, "gibbs_energy_of_reaction_kj_per_mol": -109.0, "log10_k": 19.1}
{"reaction": "CCc1cc(N)on1 + chlorine (ClCl) → Nc1cc(CCCl)no1 + hydrogen chloride (Cl)", "delta_h_kj_per_mol": -118.2, "gibbs_energy_of_reaction_kj_per_mol": -114.9, "log10_k": 20.1}
{"reaction": "O=C1OC(O)CC1O → O=C1C=CC(O)O1 + water (O)", "delta_h_kj_per_mol": 39.4, "gibbs_energy_of_reaction_kj_per_mol": -7.5, "log10_k": 1.3}
{"reaction": "O=C1OC(O)CC1O → O=C1CC(O)C(=O)O1 + hydrogen ([H][H])", "delta_h_kj_per_mol": 44.0, "gibbs_energy_of_reaction_kj_per_mol": 6.6, "log10_k": -1.2}